Distorted molecules: calculated forces (eV/Å, ±0.009) and positions (Å); atoms in the order of the SMILES, hydrogens last

## N#C/C=C\CF

Energy above the relaxed shape: 6.06 eV

atom	Fx (eV/Å)	Fy (eV/Å)	Fz (eV/Å)	x (Å)	y (Å)	z (Å)
N1	3.19	-0.53	-7.50	-1.57	1.46	1.87
C2	-2.13	-0.24	6.90	-1.04	1.35	0.72
C3	0.71	-0.47	-0.03	-0.28	1.09	-0.48
C4	-11.16	12.42	25.93	0.44	-0.01	-0.84
C5	1.32	-6.88	9.91	0.36	-1.08	-0.07
F6	-2.35	0.36	-0.60	1.80	-1.58	0.07
H7	-0.44	1.69	-1.18	-0.20	1.87	-1.15
H8	9.53	-6.94	-28.89	0.66	-0.24	-1.54
H9	0.72	0.25	-3.83	0.06	-0.96	1.20
H10	0.62	0.35	-0.70	-0.28	-1.95	-0.31

## C=CCC/C(C#N)=N/C

Energy above the relaxed shape: 0.21 eV

atom	Fx (eV/Å)	Fy (eV/Å)	Fz (eV/Å)	x (Å)	y (Å)	z (Å)
C1	-1.16	2.98	-1.09	1.18	2.08	-0.83
C2	0.61	-1.29	2.34	1.43	1.40	0.25
C3	-0.10	0.43	1.13	1.86	-0.04	0.23
C4	-0.48	0.10	-0.44	0.85	-0.97	0.90
C5	-0.35	-0.06	-0.41	-0.50	-0.91	0.23
C6	0.08	0.37	1.75	-0.51	-1.20	-1.22
N7	0.02	-0.25	-1.21	-0.43	-1.38	-2.35
N8	0.44	-0.19	-0.19	-1.56	-0.59	0.87
C9	0.79	-1.28	-0.80	-2.84	-0.51	0.19
H10	0.04	-0.06	0.08	1.26	1.69	-1.83
H11	0.56	-1.46	-0.41	0.82	3.16	-0.71
H12	-0.06	-0.15	-0.92	1.33	1.84	1.27
H13	-0.07	-0.01	-0.07	2.82	-0.14	0.76
H14	0.24	-0.33	-1.10	2.01	-0.35	-0.77
H15	-0.10	-0.16	0.11	1.24	-1.98	0.85
H16	0.22	0.03	0.37	0.64	-0.69	1.93
H17	0.04	0.01	0.59	-2.81	-0.72	-0.90
H18	-0.61	1.44	0.23	-3.21	0.46	0.34
H19	-0.09	-0.12	0.02	-3.52	-1.20	0.68

## CO[C@@H](O)Cc1cccs1

Energy above the relaxed shape: 1.89 eV

atom	Fx (eV/Å)	Fy (eV/Å)	Fz (eV/Å)	x (Å)	y (Å)	z (Å)
C1	5.21	3.51	-0.62	-1.91	0.17	2.52
O2	-0.97	0.66	0.41	-1.41	0.38	1.15
C3	1.75	-3.61	1.27	-0.24	1.12	1.06
O4	-1.30	3.35	1.79	0.84	0.33	1.70
C5	-3.51	3.09	-0.59	0.12	1.32	-0.36
C6	0.63	-2.27	-0.81	0.34	0.16	-1.17
C7	1.68	-0.68	-1.32	1.54	-0.37	-1.49
C8	11.93	3.91	2.64	1.38	-1.63	-2.30
C9	-8.23	-1.22	-0.50	0.24	-2.00	-2.52
S10	-1.82	-0.01	-0.10	-0.87	-0.90	-1.76
H11	0.05	-1.12	-0.21	-1.93	1.20	3.00
H12	-0.68	-0.19	0.39	-1.14	-0.44	2.99
H13	-3.72	-1.90	-0.27	-2.84	-0.14	2.43
H14	-0.73	1.19	0.54	-0.15	2.00	1.64
H15	0.72	-2.70	-2.17	1.02	-0.35	1.12
H16	1.69	-0.92	0.43	-0.81	1.93	-0.77
H17	0.81	0.47	-0.11	0.95	1.99	-0.40
H18	-1.54	-1.05	-0.20	2.54	0.17	-1.30
H19	-1.48	0.26	-0.04	2.37	-2.12	-2.56
H20	-0.49	-0.77	-0.52	-0.12	-2.86	-3.01

## O=C=C(CC1CCC1)c1ccco1

Energy above the relaxed shape: 1.73 eV

atom	Fx (eV/Å)	Fy (eV/Å)	Fz (eV/Å)	x (Å)	y (Å)	z (Å)
O1	0.02	0.07	0.05	-1.90	-2.62	-1.70
C2	-0.03	-0.08	-0.07	-1.59	-1.76	-0.97
C3	-0.03	-0.08	-0.07	-1.22	-0.82	-0.12
C4	-0.01	0.01	0.02	-0.01	-1.05	0.75
C5	0.01	-0.01	0.00	1.21	-0.27	0.28
C6	-0.01	-0.01	-0.01	2.55	-0.52	1.00
C7	0.02	0.01	-0.02	3.25	-0.41	-0.37
C8	-0.01	0.02	0.01	1.89	-0.71	-1.03
C9	0.34	-1.31	-0.51	-1.95	0.43	-0.06
C10	3.11	-3.79	0.57	-1.82	1.52	0.75
C11	-1.25	13.64	7.40	-2.81	2.24	0.27
C12	-3.15	-3.50	-5.21	-3.51	1.84	-0.66
O13	0.37	-2.02	-0.92	-2.98	0.61	-0.93
H14	0.01	0.00	0.01	-0.27	-0.77	1.78
H15	-0.01	0.02	0.00	0.23	-2.11	0.77
H16	0.00	0.00	-0.01	0.99	0.80	0.25
H17	0.00	0.00	0.00	2.60	-1.53	1.39
H18	0.00	0.00	0.00	2.85	0.18	1.79
H19	0.00	0.01	0.01	4.07	-1.09	-0.58
H20	0.00	-0.01	0.00	3.57	0.61	-0.57
H21	0.00	0.00	0.00	1.63	-0.18	-1.95
H22	0.00	-0.01	0.00	1.75	-1.78	-1.20
H23	-0.20	0.25	-0.03	-1.09	1.65	1.53
H24	0.71	-3.41	-1.46	-3.05	3.41	0.76
H25	0.09	0.20	0.22	-4.35	2.13	-1.28

## C=C(CF)CO/C=C/SC

Energy above the relaxed shape: 0.27 eV

atom	Fx (eV/Å)	Fy (eV/Å)	Fz (eV/Å)	x (Å)	y (Å)	z (Å)
C1	-1.10	0.79	-0.08	-0.78	2.88	-1.39
C2	0.72	0.40	-0.82	-1.31	1.82	-0.79
C3	-0.52	0.63	1.87	-2.75	1.49	-0.87
F4	0.15	-0.12	-0.34	-3.50	2.49	-1.45
C5	-1.11	-0.79	-0.92	-0.45	0.84	-0.05
O6	-0.29	-0.11	-0.53	-0.70	-0.46	-0.61
C7	-0.21	0.32	-0.04	-0.03	-1.49	-0.06
C8	1.07	1.45	1.55	0.81	-1.44	0.96
S9	0.08	-0.32	0.14	1.42	-2.91	1.66
C10	0.62	1.10	-1.25	3.18	-2.72	1.34
H11	0.58	-0.94	0.39	-1.41	3.66	-1.88
H12	0.34	-0.03	0.01	0.27	3.09	-1.33
H13	-0.13	-0.61	-0.79	-2.93	0.55	-1.33
H14	0.15	-0.01	-0.33	-3.14	1.39	0.17
H15	1.25	0.52	-0.08	0.57	1.05	-0.16
H16	-0.22	0.14	1.24	-0.72	0.79	0.97
H17	-0.40	-0.28	-0.54	-0.23	-2.44	-0.48
H18	-0.40	-1.01	-0.69	1.09	-0.49	1.49
H19	-0.26	-0.08	1.35	3.39	-2.68	0.22
H20	-0.48	-0.54	-0.32	3.61	-1.81	1.81
H21	0.16	-0.51	0.16	3.68	-3.57	1.77

## CSC/C=C\COO

Energy above the relaxed shape: 4.41 eV

atom	Fx (eV/Å)	Fy (eV/Å)	Fz (eV/Å)	x (Å)	y (Å)	z (Å)
C1	1.19	4.88	3.31	-0.17	-1.30	2.63
S2	0.86	-1.71	0.62	-0.83	0.13	1.61
C3	2.65	-3.63	0.59	-0.86	-0.78	0.06
C4	-0.16	3.55	-5.99	-1.22	0.14	-0.93
C5	2.27	-3.89	4.01	-0.45	0.81	-1.88
C6	-6.72	18.34	10.12	1.19	0.60	-1.92
O7	-0.50	-0.50	-0.86	1.82	0.60	-0.61
O8	-1.91	-3.12	2.90	1.45	1.89	0.03
H9	-0.08	-0.78	0.03	-0.89	-2.07	2.68
H10	-1.22	-0.42	-0.42	0.92	-1.47	2.46
H11	-0.36	-2.40	-2.74	-0.12	-0.63	3.74
H12	-2.96	0.84	1.15	0.28	-1.19	-0.23
H13	1.24	1.42	0.06	-1.59	-1.67	0.11
H14	-0.52	-0.14	0.94	-2.25	0.34	-1.21
H15	-0.50	0.99	-1.12	-0.90	1.46	-2.55
H16	-0.12	-2.31	-0.26	1.49	1.67	-2.28
H17	5.12	-13.63	-9.45	1.41	-0.06	-2.39
H18	1.74	2.52	-2.89	0.88	1.34	0.86